# Isomers, computed (isolated molecules, 298.15 K)

## C9H16N6O4S (±4 kJ/mol)

isomer,ΔH relative to the lowest isomer listed (kJ/mol)
NN[C@H]1[C@@H](Nc2conc2C(N)=O)CC[C@@H]1S(N)(=O)=O,157.8
CN1COC[C@@H](S(C)(=O)=O)[C@H]1NC(=O)Nc1ncn[nH]1,0.0

## C14H22O4S2 (±1.3 kJ/mol)

isomer,ΔH relative to the lowest isomer listed (kJ/mol)
CO[C@@H]1[C@@H](S)O[C@]2(CC(=O)[C@H]3CCSCO3)CCC[C@@H]12,63.9
CO[C@@H]1[C@H](S)O[C@@]2(CC(=O)[C@H]3CCSCO3)CCC[C@H]12,62.1
CO[C@@H]1[C@@H](S)O[C@@]2(CC(=O)[C@@H]3CCSCO3)CCC[C@@H]12,0.0

## C11H13N3O3S (±3 kJ/mol)

isomer,ΔH relative to the lowest isomer listed (kJ/mol)
CNc1cccc(C#CNC(C)=O)c1S(N)(=O)=O,188.0
CS(=O)(=O)c1cc(Cc2ccc(CO)cn2)[nH]n1,148.1
COC(=O)c1c(N(C)C)c(OC)cc2nsnc12,147.0
O=C(O[C@@H]1CCc2ncnnc2O1)[C@@H]1CCSC1,115.9
COC(=O)c1cccnc1NC(=O)N(C)[C@@H]1CS1,48.4
CCOCC(=O)Nc1cc2snc(O)c2cc1N,0.0

## C10H10BrNO2 (±1 kJ/mol)

isomer,ΔH relative to the lowest isomer listed (kJ/mol)
O=[N+]([O-])c1ccc([C@@H]2CC[C@@H]2Br)cc1,8.4
O=[N+]([O-])c1ccc([C@@H]2CC[C@H]2Br)cc1,0.0

## C11H13NOS (±1 kJ/mol)

isomer,ΔH relative to the lowest isomer listed (kJ/mol)
CSCC(=O)/C=C\c1ccc(N)cc1,20.3
CSCC(=O)/C=C/c1ccc(N)cc1,0.0

## C12H12N2O3 (±1.1 kJ/mol)

isomer,ΔH relative to the lowest isomer listed (kJ/mol)
C=CC[C@@H]1NC(=O)[C@@H]1c1ccc([N+](=O)[O-])cc1,0.5
C=CC[C@@H]1NC(=O)[C@H]1c1ccc([N+](=O)[O-])cc1,0.0

## C6H8O4 (±0.8 kJ/mol)

isomer,ΔH relative to the lowest isomer listed (kJ/mol)
CC(=O)C/C(O)=C\C(=O)O,17.5
CC(=O)C/C(O)=C/C(=O)O,0.0

## C19H27FN2O (±1.4 kJ/mol)

isomer,ΔH relative to the lowest isomer listed (kJ/mol)
CC(C)C#C[C@@H]1C[C@@H](NC(=O)c2cc[nH]c2)[C@@H](C(C)(C)C)[C@@H]1F,21.4
CC(C)C#C[C@@H]1C[C@@H](NC(=O)c2cc[nH]c2)[C@H](C(C)(C)C)[C@@H]1F,11.4
CC(C)C#C[C@@H]1C[C@H](NC(=O)c2cc[nH]c2)[C@@H](C(C)(C)C)[C@@H]1F,4.0
CC(C)C#C[C@@H]1C[C@@H](NC(=O)c2cc[nH]c2)[C@H](C(C)(C)C)[C@H]1F,0.0